**Acidities (computed, gas phase, 298.15 K, ±1.9 kJ/mol)**

**CC(CO)CCO**

{"ion_formed": "CC(C[O-])CCO", "atom": "O", "deprotonation_enthalpy_kj_per_mol": 1490}
{"ion_formed": "CC(CO)CC[O-]", "atom": "O", "deprotonation_enthalpy_kj_per_mol": 1490}

**C#CCc1cncs1**

{"ion_formed": "[C-]#CCc1cncs1", "atom": "C", "deprotonation_enthalpy_kj_per_mol": 1555}